Electron affinities of radicals, calculated (gas phase, 298.15 K, machine-learned potential, ±0.02 eV):

radical: anion; electron affinity (eV)
- [C]#CCSC: [C-]#CCSC; 3.188
- [CH2]C(=O)Oc1cnc(CN)cn1: [CH2-]C(=O)Oc1cnc(CN)cn1; 2.534
- CC(=O)Oc1cnc(C[NH])cn1: CC(=O)Oc1cnc(C[NH-])cn1; 1.493
- COC1C[CH]C(=O)C(C2CC2)C1: COC1C[CH-]C(=O)C(C2CC2)C1; 1.750
- COC1CCC(=O)[C](C2CC2)C1: COC1CCC(=O)[C-](C2CC2)C1; 1.595
- [NH]CCCCCF: [NH-]CCCCCF; 0.896
- C[CH]C(=O)Cl: C[CH-]C(=O)Cl; 2.346
- [CH2]C(=O)C1CCN(Cc2ccccc2)C1: [CH2-]C(=O)C1CCN(Cc2ccccc2)C1; 2.039
- CC(=O)[C]1CCN(Cc2ccccc2)C1: CC(=O)[C-]1CCN(Cc2ccccc2)C1; 1.637
- O=C([N]C1CC2CCCC2N1)c1ccnnc1: O=C([N-]C1CC2CCCC2N1)c1ccnnc1; 3.476
- O=C(NC1CC2CCCC2[N]1)c1ccnnc1: O=C(NC1CC2CCCC2[N-]1)c1ccnnc1; 1.773
- C[C](N)C(=O)OCC=O: C[C-](N)C(=O)OCC=O; 1.348
- CC([NH])C(=O)OCC=O: CC([NH-])C(=O)OCC=O; 1.571
- CC(N)C(=O)O[CH]C=O: CC(N)C(=O)O[CH-]C=O; 2.134